## Geometry and vibrations, calculated (gas phase, Å, at the energy minimum)

### CNc1cccc(-c2ccccc2)c1, C13H13N

Harmonic vibrations (cm^-1): 51, 85, 94, 113, 190, 218, 263, 277, 306, 370, 413, 421, 465, 482, 524, 607, 620, 624, 636, 708, 711, 726, 769, 800, 860, 875, 887, 892, 936, 982, 990, 1004, 1009, 1017, 1044, 1067, 1094, 1100, 1110, 1154, 1172, 1178, 1191, 1201, 1269, 1293, 1312, 1343, 1349, 1365, 1446, 1472, 1479, 1498, 1509, 1527, 1535, 1555, 1622, 1640, 1650, 1658, 2996, 3081, 3136, 3170, 3176, 3180, 3187, 3190, 3197, 3201, 3203, 3207, 3620
Zero-point energy: 142.0 kcal/mol
Entropy at 298.15 K (vibrations below 60 cm^-1 counted as 60): 448.0 J/(mol K)
Rotational constants (GHz): 1.413, 0.403, 0.325

27
CNc1cccc(-c2ccccc2)c1 C13H13N
C 1.97 -1.47 1.60
C 0.60 0.66 0.47
H 0.62 3.48 0.91
C -3.06 -2.10 -1.10
C -1.02 -0.88 -0.62
H 1.84 3.14 -0.32
H 2.21 4.20 1.05
C -2.36 -0.33 -2.56
C 0.16 -0.65 0.23
C -1.24 -0.11 -1.77
C 2.40 -0.18 1.84
H -4.14 -1.50 -2.85
C -1.95 -1.88 -0.30
C 0.85 -1.72 0.80
C -3.27 -1.33 -2.23
H -1.80 -2.47 0.60
C 1.72 0.91 1.27
H -3.77 -2.87 -0.82
H 0.05 1.48 0.04
H 0.54 -2.73 0.60
H -0.53 0.65 -2.04
H 3.26 -0.00 2.47
H -2.51 0.27 -3.45
H 2.51 -2.30 2.03
H 3.10 2.25 1.83
N 2.13 2.20 1.57
C 1.68 3.30 0.75

### CNc1cccc(Br)c1, C7H8BrN

Harmonic vibrations (cm^-1): 102, 142, 159, 205, 260, 295, 314, 408, 446, 472, 576, 597, 675, 693, 780, 857, 870, 879, 980, 1005, 1081, 1099, 1115, 1155, 1180, 1189, 1296, 1308, 1354, 1443, 1470, 1498, 1505, 1529, 1546, 1623, 1652, 3003, 3084, 3141, 3175, 3197, 3222, 3224, 3630
Zero-point energy: 85.0 kcal/mol
Entropy at 298.15 K (vibrations below 60 cm^-1 counted as 60): 388.8 J/(mol K)
Rotational constants (GHz): 2.026, 0.644, 0.491

17
CNc1cccc(Br)c1 C7H8BrN
H 0.70 3.25 0.43
C -0.90 -0.26 0.24
C 0.25 2.27 0.38
C 1.03 1.18 0.05
H -0.00 -2.36 -1.54
C 0.47 -0.11 -0.02
H -1.73 2.98 0.90
C 0.69 -2.46 -0.69
C -1.66 0.86 0.57
C -1.12 2.13 0.64
N 1.28 -1.19 -0.30
H 2.09 1.30 -0.14
H 2.12 -0.95 -0.78
Br -3.50 0.62 0.91
H 1.49 -3.13 -0.98
H 0.16 -2.90 0.14
H -1.37 -1.23 0.19

### CNc1cccc(C#N)c1, C8H8N2

Harmonic vibrations (cm^-1): 104, 125, 136, 195, 248, 257, 385, 390, 456, 472, 482, 559, 599, 626, 696, 723, 797, 872, 898, 938, 988, 1008, 1092, 1108, 1154, 1175, 1192, 1196, 1302, 1329, 1364, 1450, 1475, 1500, 1507, 1531, 1554, 1635, 1656, 2280, 3007, 3086, 3144, 3174, 3201, 3219, 3222, 3631
Zero-point energy: 90.3 kcal/mol
Entropy at 298.15 K (vibrations below 60 cm^-1 counted as 60): 387.8 J/(mol K)
Rotational constants (GHz): 2.176, 0.994, 0.686

18
CNc1cccc(C#N)c1 C8H8N2
C 0.51 -1.70 1.48
N -3.62 0.75 1.86
H 2.06 -0.03 -1.70
H 1.42 1.73 -3.00
H -0.18 1.03 -2.69
C 0.71 1.47 -2.22
H -1.09 1.27 -0.41
C 0.63 -0.03 -0.28
C -2.58 0.34 1.56
C 1.19 -1.12 0.42
H 0.41 2.39 -1.71
C -1.29 -0.16 1.18
H 0.96 -2.54 2.00
C -0.62 0.44 0.11
N 1.35 0.56 -1.29
C -0.74 -1.23 1.87
H -1.28 -1.68 2.69
H 2.16 -1.49 0.13